# Conformers, computed (isolated molecules, atoms numbered as in the SMILES, hydrogens last, from a machine-learned potential, ±0.1 kcal/mol)

## CN(C)C1=C[C@H]1[SiH3]

| conformer | shape | relative energy (kcal/mol) |
| --- | --- | --- |
| 1 | C1-N2-C4-C5 -158° | 0.00 |
| 2 | C1-N2-C4-C5 18° | 0.15 |

## CC(C)[C@H]1CO[C@H]2CCO[C@]2(NCc2ccc(Cl)cn2)C1

| conformer | shape | relative energy (kcal/mol) |
| --- | --- | --- |
| 1 | C1-C2-C4-C5 -52°; O10-C11-N12-C13 -48°; C11-N12-C13-C14 167°; N12-C13-C14-C15 136° | 0.00 |
| 2 | C1-C2-C4-C5 41°; O10-C11-N12-C13 -72°; C11-N12-C13-C14 171°; N12-C13-C14-C15 91°; C2 on C4 axial; C8 on C7 equatorial; O10 on C11 equatorial; N12 on C11 axial | 0.12 |
| 3 | C1-C2-C4-C5 54°; O10-C11-N12-C13 -79°; C11-N12-C13-C14 163°; N12-C13-C14-C15 -57° | 1.12 |
| 4 | C1-C2-C4-C5 178°; O10-C11-N12-C13 -90°; C11-N12-C13-C14 64°; N12-C13-C14-C15 57°; hydrogen bond N12-H···O6 2.25 Å | 1.42 |
| 5 | C1-C2-C4-C5 73°; O10-C11-N12-C13 52°; C11-N12-C13-C14 -160°; N12-C13-C14-C15 -150°; hydrogen bond N12-H···N20 2.19 Å | 2.78 |

## CC(C)[C@H]1CO[C@@H]2CCO[C@]2(NCc2ccc(Cl)cn2)C1

| conformer | shape | relative energy (kcal/mol) |
| --- | --- | --- |
| 1 | C1-C2-C4-C5 60°; O10-C11-N12-C13 -63°; C11-N12-C13-C14 -177°; N12-C13-C14-C15 -127°; C2 on C4 equatorial; C8 on C7 equatorial; O10 on C11 axial; N12 on C11 equatorial | 0.00 |
| 2 | C1-C2-C4-C5 -179°; O10-C11-N12-C13 -66°; C11-N12-C13-C14 167°; N12-C13-C14-C15 -51°; C2 on C4 equatorial; C8 on C7 equatorial; O10 on C11 axial; N12 on C11 equatorial | 0.31 |
| 3 | C1-C2-C4-C5 59°; O10-C11-N12-C13 -71°; C11-N12-C13-C14 75°; N12-C13-C14-C15 52°; C2 on C4 equatorial; C8 on C7 equatorial; O10 on C11 axial; N12 on C11 equatorial | 1.01 |
| 4 | C1-C2-C4-C5 60°; O10-C11-N12-C13 44°; C11-N12-C13-C14 -156°; N12-C13-C14-C15 -146°; C2 on C4 equatorial; C8 on C7 equatorial; O10 on C11 axial; N12 on C11 equatorial; hydrogen bond N12-H···N20 2.18 Å | 1.29 |
| 5 | C1-C2-C4-C5 -53°; O10-C11-N12-C13 -72°; C11-N12-C13-C14 74°; N12-C13-C14-C15 54°; C2 on C4 equatorial; C8 on C7 equatorial; O10 on C11 axial; N12 on C11 equatorial | 1.63 |

## CCO[C@H]1CC[C@H](C#N)[C@@]1(CN)NC(=O)Nc1n[nH]nc1N

| conformer | shape | relative energy (kcal/mol) |
| --- | --- | --- |
| 1 | C1-C2-O3-C4 178°; C2-O3-C4-C5 68°; C7-C10-C11-N12 171°; C10-C11-N12-H36 -172°; C7-C10-N13-C14 -71°; hydrogen bond N22-H···O15 2.03 Å | 0.00 |
| 2 | C1-C2-O3-C4 179°; C2-O3-C4-C5 85°; C7-C10-C11-N12 -71°; C10-C11-N12-H36 -148°; C7-C10-N13-C14 -58°; hydrogen bond N13-H···O3 1.94 Å; hydrogen bond N22-H···O15 2.03 Å | 1.21 |
| 3 | C1-C2-O3-C4 84°; C2-O3-C4-C5 93°; C7-C10-C11-N12 -145°; C10-C11-N12-H36 -64°; C7-C10-N13-C14 168°; hydrogen bond N12-H···O15 2.06 Å; hydrogen bond N13-H···N18 1.96 Å | 2.42 |
| 4 | C1-C2-O3-C4 177°; C2-O3-C4-C5 68°; C7-C10-C11-N12 -74°; C10-C11-N12-H36 61°; C7-C10-N13-C14 -63°; hydrogen bond N13-H···N18 2.01 Å | 2.75 |
| 5 | C1-C2-O3-C4 -79°; C2-O3-C4-C5 141°; C7-C10-C11-N12 49°; C10-C11-N12-H36 -78°; C7-C10-N13-C14 -54°; hydrogen bond N12-H···O15 2.16 Å; hydrogen bond N13-H···N18 2.00 Å | 3.09 |

## CCO[C@H]1CC[C@@H](C#N)[C@]1(CN)NC(=O)Nc1n[nH]nc1N

| conformer | shape | relative energy (kcal/mol) |
| --- | --- | --- |
| 1 | C1-C2-O3-C4 -176°; C2-O3-C4-C5 151°; C7-C10-C11-N12 -88°; C10-C11-N12-H36 82°; C7-C10-N13-C14 -55°; hydrogen bond N13-H···N12 2.04 Å; hydrogen bond N22-H···O15 2.03 Å | 0.00 |
| 2 | C1-C2-O3-C4 -176°; C2-O3-C4-C5 150°; C7-C10-C11-N12 -87°; C10-C11-N12-H36 -159°; C7-C10-N13-C14 -55°; hydrogen bond N13-H···N12 2.05 Å; hydrogen bond N22-H···O15 2.04 Å | 0.09 |
| 3 | C1-C2-O3-C4 -172°; C2-O3-C4-C5 157°; C7-C10-C11-N12 -174°; C10-C11-N12-H36 -76°; C7-C10-N13-C14 -56°; hydrogen bond N12-H···O3 2.26 Å; hydrogen bond N13-H···N18 2.02 Å | 2.03 |
| 4 | C1-C2-O3-C4 177°; C2-O3-C4-C5 74°; C7-C10-C11-N12 -173°; C10-C11-N12-H36 -46°; C7-C10-N13-C14 -55°; hydrogen bond N12-H···O3 2.16 Å; hydrogen bond N13-H···N18 1.98 Å | 3.42 |
| 5 | C1-C2-O3-C4 -177°; C2-O3-C4-C5 158°; C7-C10-C11-N12 62°; C10-C11-N12-H36 -158°; C7-C10-N13-C14 -58°; hydrogen bond N13-H···N18 1.97 Å | 3.64 |

## CS[C@H]1CCC[C@H]([N+](=O)[O-])C1

| conformer | shape | relative energy (kcal/mol) |
| --- | --- | --- |
| 1 | C1-S2-C3-C4 167°; C6-C7-N8-O9 118°; S2 on C3 axial; N8 on C7 equatorial | 0.00 |
| 2 | C1-S2-C3-C4 168°; C6-C7-N8-O9 44°; S2 on C3 equatorial; N8 on C7 axial | 0.00 |
| 3 | C1-S2-C3-C4 71°; C6-C7-N8-O9 -65°; S2 on C3 axial; N8 on C7 equatorial | 0.29 |
| 4 | C1-S2-C3-C4 70°; C6-C7-N8-O9 -129°; S2 on C3 equatorial; N8 on C7 axial | 0.42 |
| 5 | C1-S2-C3-C4 -93°; C6-C7-N8-O9 122°; S2 on C3 axial; N8 on C7 equatorial | 4.52 |